## Computed conformers (gas phase, atoms numbered as in the SMILES, hydrogens last, machine-learned potential, ±0.4 kJ/mol)

### O=C(Nc1ccccn1)c1cnoc1

conformer: shape | relative energy (kJ/mol)
- 1: O1-C2-N3-C4 0°; C2-N3-C4-C5 0°; O1-C2-C10-C11 -180° | 0.0
- 2: O1-C2-N3-C4 163°; C2-N3-C4-C5 -29°; O1-C2-C10-C11 147° | 23.0
- 3: O1-C2-N3-C4 154°; C2-N3-C4-C5 167°; O1-C2-C10-C11 156° | 24.8

### C[C@@H](O)[Si](C)(C)c1csnc1NC(=O)N[C@@H]1COC[C@@H]2CCC[C@@H]21

- 1: C1-C2-O3-H29 -47°; C1-C2-Si4-C5 70°; C2-Si4-C7-C8 136°; N10-C11-N12-C13 -4°; C11-N12-C13-O14 -174°; hydrogen bond N12-H···O3 1.88 Å; hydrogen bond N15-H···N10 1.93 Å | 0.0
- 2: C1-C2-O3-H29 -162°; C1-C2-Si4-C5 71°; C2-Si4-C7-C8 131°; N10-C11-N12-C13 7°; C11-N12-C13-O14 179°; hydrogen bond N12-H···O3 1.92 Å; hydrogen bond N15-H···N10 1.94 Å | 13.0
- 3: C1-C2-O3-H29 51°; C1-C2-Si4-C5 172°; C2-Si4-C7-C8 102°; N10-C11-N12-C13 -6°; C11-N12-C13-O14 -174°; hydrogen bond N15-H···N10 1.94 Å | 18.8
- 4: C1-C2-O3-H29 170°; C1-C2-Si4-C5 -61°; C2-Si4-C7-C8 -19°; N10-C11-N12-C13 0°; C11-N12-C13-O14 179°; hydrogen bond N15-H···N10 1.94 Å | 27.9
- 5: C1-C2-O3-H29 -52°; C1-C2-Si4-C5 -67°; C2-Si4-C7-C8 31°; N10-C11-N12-C13 130°; C11-N12-C13-O14 12° | 27.9

### C[C@@H](O)[Si](C)(C)c1csnc1NC(=O)N[C@@H]1COC[C@@H]2CCC[C@H]21

- 1: C1-C2-O3-H29 -47°; C1-C2-Si4-C5 -168°; C2-Si4-C7-C8 136°; N10-C11-N12-C13 -4°; C11-N12-C13-O14 -173°; N15 on C16 equatorial; C21 on C20 equatorial; C23 on C24 equatorial; hydrogen bond N12-H···O3 1.88 Å; hydrogen bond N15-H···N10 1.92 Å | 0.0
- 2: C1-C2-O3-H29 -169°; C1-C2-Si4-C5 63°; C2-Si4-C7-C8 -30°; N10-C11-N12-C13 -2°; C11-N12-C13-O14 -177°; N15 on C16 equatorial; C21 on C20 equatorial; C23 on C24 equatorial; hydrogen bond N15-H···N10 1.93 Å | 14.5
- 3: C1-C2-O3-H29 -47°; C1-C2-Si4-C5 70°; C2-Si4-C7-C8 136°; N10-C11-N12-C13 -3°; C11-N12-C13-O14 -175°; hydrogen bond N12-H···O3 1.88 Å; hydrogen bond N15-H···N10 1.94 Å | 15.5
- 4: C1-C2-O3-H29 -53°; C1-C2-Si4-C5 -177°; C2-Si4-C7-C8 34°; N10-C11-N12-C13 131°; C11-N12-C13-O14 13°; N15 on C16 equatorial; C21 on C20 equatorial; C23 on C24 equatorial | 29.4
- 5: C1-C2-O3-H29 -175°; C1-C2-Si4-C5 62°; C2-Si4-C7-C8 -30°; N10-C11-N12-C13 -134°; C11-N12-C13-O14 -15°; N15 on C16 equatorial; C21 on C20 equatorial; C23 on C24 equatorial | 31.8